# Computed bond strengths (gas phase, 298.15 K, from a machine-learned potential, ±1.8 kJ/mol)

## C=C(C)C(=N)COC

bond: radicals formed, bond dissociation enthalpy (kJ/mol)
C-C: C=[C]C(=N)COC + [CH3], 411
C-C: C=[C]C + COC[C]=N, 422
C-C: C=C(C)[C]=N + [CH2]OC, 356
C-O: [CH2]C(=N)C(=C)C + C[O], 326
C-O: C=C(C)C(=N)C[O] + [CH3], 351
C-H: [CH]=C(C)C(=N)COC + [H], 464
C-H: [CH2]C(=C)C(=N)COC + [H], 380
N-H: C=C(C)C(=[N])COC + [H], 387
C-H: C=C(C)C(=N)[CH]OC + [H], 359
C-H: [CH2]OCC(=N)C(=C)C + [H], 406

## C=C(C)C(C)=N

C-C: C=[C]C(C)=N + [CH3], 405
C-C: C=[C]C + C[C]=N, 413
C-C: C=C(C)[C]=N + [CH3], 372
C-H: [CH]=C(C)C(C)=N + [H], 465
C-H: [CH2]C(=C)C(C)=N + [H], 378
C-H: [CH2]C(=N)C(=C)C + [H], 395
N-H: C=C(C)C(C)=[N] + [H], 380

## C=C(C)CC(=N)[N+](=O)[O-]

C-C: C=[C]CC(=N)[N+](=O)[O-] + [CH3], 424
C-C: C=[C]C + [CH2]C(=N)[N+](=O)[O-], 372
C-C: [CH2]C(=C)C + N=[C][N+](=O)[O-], 359
C-H: [CH]=C(C)CC(=N)[N+](=O)[O-] + [H], 470
C-H: [CH2]C(=C)CC(=N)[N+](=O)[O-] + [H], 371
C-H: C=C(C)[CH]C(=N)[N+](=O)[O-] + [H], 338
N-H: C=C(C)CC(=[N])[N+](=O)[O-] + [H], 413
C-N: C=C(C)C[C]=N + O=[N+][O-], 249

## C=CC(=N)CCl

C-C: [CH]=C + N=[C]CCl, 434
C-C: C=C[C]=N + [CH2]Cl, 360
C-Cl: [CH2]C(=N)C=C + [Cl], 315
C-H: [CH]=CC(=N)CCl + [H], 462
C-H: C=[C]C(=N)CCl + [H], 444
N-H: C=CC(=[N])CCl + [H], 391
C-H: C=CC(=N)[CH]Cl + [H], 374

## C=CC(=N)COC(C)=O

C-C: [CH]=C + CC(=O)OC[C]=N, 427
C-C: C=C[C]=N + [CH2]OC(C)=O, 365
C-O: [CH2]C(=N)C=C + CC([O])=O, 334
C-O: C=CC(=N)C[O] + C[C]=O, 416
C-C: C=CC(=N)CO[C]=O + [CH3], 399
C-H: [CH]=CC(=N)COC(C)=O + [H], 463
C-H: C=[C]C(=N)COC(C)=O + [H], 445
N-H: C=CC(=[N])COC(C)=O + [H], 392
C-H: C=CC(=N)[CH]OC(C)=O + [H], 371
C-H: [CH2]C(=O)OCC(=N)C=C + [H], 412

## C=CC(C)=N

C-C: [CH]=C + C[C]=N, 422
C-C: C=C[C]=N + [CH3], 374
C-H: [CH]=CC(C)=N + [H], 464
C-H: C=[C]C(C)=N + [H], 442
C-H: [CH2]C(=N)C=C + [H], 394
N-H: C=CC(C)=[N] + [H], 382